## Tautomers (computed, isolated molecules, 298.15 K, ±0.016 eV)

tautomer A: tautomer B, ΔH (A to B) (eV), ΔG (A to B) (eV), B at equilibrium (%)
C=C(O)CNCOC: COCNCC(C)=O, -0.450, -0.489, >99
COCNC=C(C)O: COCNCC(C)=O, -0.302, -0.346, >99
COCNC=CO: COCNCC=O, -0.256, -0.257, >99
C=C(O)NCNCOC: COCNCNC(C)=O, -1.135, -1.189, >99
COCNCN=C(C)O: COCNCNC(C)=O, -0.549, -0.590, >99
CS(=O)(=O)CNC=CO: CS(=O)(=O)CNCC=O, -0.285, -0.281, >99
CSCNC=C(C)O: CSCNCC(C)=O, -0.428, -0.450, >99
C=C(O)CNCSC: CSCNCC(C)=O, -0.480, -0.516, >99
CSCNC=C(N)O: CSCNCC(N)=O, -0.890, -0.892, >99
CSCNCC(=N)O: CSCNCC(N)=O, -0.516, -0.533, >99